**Electron affinities of radicals, calculated (isolated molecules, 298.15 K, ±0.5 kcal/mol)**

| radical | anion | electron affinity (kcal/mol) |
| --- | --- | --- |
| [NH]CC1C=CCCC1c1ccc([N+](=O)[O-])cc1 | [NH-]CC1C=CCCC1c1ccc([N+](=O)[O-])cc1 | 33.0 |
| [N-]=[N+]=Cc1ccc([S])cc1 | [N-]=[N+]=Cc1ccc([S-])cc1 | 54.5 |
| [CH2]S(=O)(=O)C(=C=O)CC1CCC1 | [CH2-]S(=O)(=O)C(=C=O)CC1CCC1 | 58.5 |
| [C]#CC1CCCC2CCCCC12 | [C-]#CC1CCCC2CCCCC12 | 68.0 |